## Computed acidities of CC(S)CCN(C)C (isolated molecules, 298.15 K, ±1.9 kJ/mol)

ion formed,atom,deprotonation enthalpy (kJ/mol)
CC([S-])CCN(C)C,S,1473.0